Molecules relaxed and distorted, calculated positions (Å). Atoms in the order of the SMILES, hydrogens last

CC[C@@H](N=O)[N+](=O)[O-]:

Relaxed:
{"atoms": ["C", "C", "C", "N", "O", "N", "O", "O", "H", "H", "H", "H", "H", "H"],
 "positions": [[-0.105, 0.016, 1.69], [0.721, 0.207, 0.427], [-0.142, 0.272, -0.815], [0.723, 0.399, -2.039], [1.186, 1.505, -2.12], [-0.91, -0.994, -1.0], [-2.117, -0.893, -1.157], [-0.272, -2.032, -0.985], [-0.648, -0.929, 1.667], [-0.827, 0.822, 1.813], [0.544, 0.005, 2.562], [1.275, 1.146, 0.46], [1.438, -0.605, 0.303], [-0.865, 1.083, -0.804]]}

1.239 eV higher:
{"atoms": ["C", "C", "C", "N", "O", "N", "O", "O", "H", "H", "H", "H", "H", "H"],
 "positions": [[-0.12, -0.023, 1.716], [0.672, 0.286, 0.447], [-0.191, 0.283, -0.865], [0.744, 0.373, -2.038], [1.222, 1.494, -2.143], [-0.902, -0.961, -0.975], [-2.139, -0.873, -1.16], [-0.225, -2.107, -1.0], [-0.616, -0.92, 1.664], [-0.747, 0.794, 1.857], [0.525, 0.006, 2.571], [1.236, 1.093, 0.467], [1.393, -0.633, 0.265], [-0.832, 1.048, -0.768]]}

CSCC(=O)C(=O)CB(O)O:

2.674 eV higher:
{"atoms": ["C", "S", "C", "C", "O", "C", "O", "C", "B", "O", "O", "H", "H", "H", "H", "H", "H", "H", "H", "H"],
 "positions": [[1.761, 0.319, 2.798], [0.79, -1.279, 2.393], [1.459, -1.374, 0.617], [0.635, -0.53, -0.132], [1.035, 0.672, -0.435], [-0.908, -0.817, -0.528], [-1.003, -2.071, -0.72], [-1.8, 0.238, -0.797], [-1.59, 1.054, -2.224], [-2.65, 1.136, -3.112], [-0.487, 1.484, -2.483], [1.385, 1.073, 1.952], [1.429, 0.387, 3.782], [2.88, 0.241, 2.781], [2.567, -1.293, 0.448], [1.273, -2.471, 0.307], [-2.919, -0.089, -0.574], [-1.559, 0.982, 0.071], [-3.381, 0.524, -2.747], [0.217, 1.564, -1.828]]}

Relaxed:
{"atoms": ["C", "S", "C", "C", "O", "C", "O", "C", "B", "O", "O", "H", "H", "H", "H", "H", "H", "H", "H", "H"],
 "positions": [[1.735, 0.267, 2.746], [0.917, -1.286, 2.342], [1.475, -1.47, 0.625], [0.701, -0.436, -0.121], [1.144, 0.664, -0.393], [-0.746, -0.806, -0.493], [-1.014, -1.975, -0.654], [-1.709, 0.318, -0.698], [-1.565, 1.012, -2.141], [-2.59, 1.016, -3.034], [-0.428, 1.633, -2.516], [1.418, 1.066, 2.08], [1.445, 0.51, 3.765], [2.816, 0.152, 2.697], [2.546, -1.307, 0.543], [1.192, -2.471, 0.313], [-2.709, -0.084, -0.548], [-1.516, 1.09, 0.05], [-3.363, 0.543, -2.729], [0.252, 1.567, -1.834]]}